**Reaction thermochemistry (calculated, gas phase, 298.15 K, ±0.8 kcal/mol)**

reaction	type	heat of reaction (kcal/mol)	Gibbs energy of reaction (kcal/mol)	log10 K
C=CCC(=O)c1cccc(C#N)c1 + C=CC=C → N#Cc1cccc(C(=O)CC2CC=CCC2)c1	Diels-Alder reaction with 1,3-butadiene	-41.0	-25.7	18.9
C=CCC(=O)c1cccc(C#N)c1 + [H][H] → C=CCC(O)c1cccc(C#N)c1	hydrogenation of the C=O bond	-15.4	-6.6	4.8
CN(C)COC(=O)NCS(C)(=O)=O + O → CN(C)COC(=O)O + CS(=O)(=O)CN	hydrolysis of the C(=O)-N bond	8.2	5.9	-4.3
CN(C)COC(=O)NCS(C)(=O)=O + ClCl → CN(C)COC(=O)NCS(=O)(=O)CCl + Cl	chlorination of a saturated carbon	-22.7	-21.3	15.6